Conformers, calculated (isolated molecules, atoms numbered as in the SMILES, hydrogens last, ±0.1 kcal/mol):

CP(C)CC(=O)OCCF

conformer  shape                                                                                      ΔE (kcal/mol)
1          C1-P2-C4-C5 51°; P2-C4-C5-O6 -84°; C4-C5-O7-C8 -179°; C5-O7-C8-C9 80°; O7-C8-C9-F10 65°    0.00
2          C1-P2-C4-C5 42°; P2-C4-C5-O6 80°; C4-C5-O7-C8 176°; C5-O7-C8-C9 81°; O7-C8-C9-F10 67°      0.34
3          C1-P2-C4-C5 -179°; P2-C4-C5-O6 81°; C4-C5-O7-C8 176°; C5-O7-C8-C9 81°; O7-C8-C9-F10 67°    1.28
4          C1-P2-C4-C5 44°; P2-C4-C5-O6 81°; C4-C5-O7-C8 176°; C5-O7-C8-C9 -179°; O7-C8-C9-F10 179°   1.33
5          C1-P2-C4-C5 -179°; P2-C4-C5-O6 76°; C4-C5-O7-C8 176°; C5-O7-C8-C9 -83°; O7-C8-C9-F10 -69°  1.46

CP(C)CC(=O)OCCO

conformer  shape                                                                                                                       ΔE (kcal/mol)
1          C1-P2-C4-C5 41°; P2-C4-C5-O6 80°; C4-C5-O7-C8 172°; C5-O7-C8-C9 75°; O7-C8-C9-O10 -92°; hydrogen bond O10-H···O6 1.92 Å     0.00
2          C1-P2-C4-C5 58°; P2-C4-C5-O6 88°; C4-C5-O7-C8 -178°; C5-O7-C8-C9 -74°; O7-C8-C9-O10 91°; hydrogen bond O10-H···O6 1.89 Å    0.16
3          C1-P2-C4-C5 -179°; P2-C4-C5-O6 91°; C4-C5-O7-C8 -179°; C5-O7-C8-C9 -71°; O7-C8-C9-O10 96°; hydrogen bond O10-H···O6 1.93 Å  1.61
4          C1-P2-C4-C5 85°; P2-C4-C5-O6 98°; C4-C5-O7-C8 174°; C5-O7-C8-C9 73°; O7-C8-C9-O10 -94°; hydrogen bond O10-H···O6 1.91 Å     1.66
5          C1-P2-C4-C5 -75°; P2-C4-C5-O6 85°; C4-C5-O7-C8 176°; C5-O7-C8-C9 89°; O7-C8-C9-O10 62°                                      1.78

CP(C)CC(=O)OCCc1ccccc1

conformer  shape                                                                                     ΔE (kcal/mol)
1          C1-P2-C4-C5 41°; P2-C4-C5-O6 81°; C4-C5-O7-C8 177°; C5-O7-C8-C9 178°; O7-C8-C9-C10 -65°   0.00
2          C1-P2-C4-C5 44°; P2-C4-C5-O6 82°; C4-C5-O7-C8 179°; C5-O7-C8-C9 81°; O7-C8-C9-C10 59°     0.00
3          C1-P2-C4-C5 -77°; P2-C4-C5-O6 82°; C4-C5-O7-C8 177°; C5-O7-C8-C9 83°; O7-C8-C9-C10 -180°  0.65
4          C1-P2-C4-C5 -76°; P2-C4-C5-O6 82°; C4-C5-O7-C8 178°; C5-O7-C8-C9 173°; O7-C8-C9-C10 -65°  1.00
5          C1-P2-C4-C5 42°; P2-C4-C5-O6 82°; C4-C5-O7-C8 175°; C5-O7-C8-C9 -171°; O7-C8-C9-C10 -78°  1.38

CP(C)CC(=O)OCOC(F)(F)F

conformer  shape                                                                                       ΔE (kcal/mol)
1          C1-P2-C4-C5 42°; P2-C4-C5-O6 80°; C4-C5-O7-C8 179°; C5-O7-C8-O9 84°; O7-C8-O9-C10 88°       0.00
2          C1-P2-C4-C5 56°; P2-C4-C5-O6 -83°; C4-C5-O7-C8 -174°; C5-O7-C8-O9 83°; O7-C8-O9-C10 -161°   0.52
3          C1-P2-C4-C5 41°; P2-C4-C5-O6 79°; C4-C5-O7-C8 176°; C5-O7-C8-O9 177°; O7-C8-O9-C10 91°      0.69
4          C1-P2-C4-C5 178°; P2-C4-C5-O6 -86°; C4-C5-O7-C8 -178°; C5-O7-C8-O9 -83°; O7-C8-O9-C10 -88°  0.79
5          C1-P2-C4-C5 40°; P2-C4-C5-O6 79°; C4-C5-O7-C8 180°; C5-O7-C8-O9 84°; O7-C8-O9-C10 -163°     1.30